# Calculated tautomeric equilibria (isolated molecules, 298.15 K, machine-learned potential, ±1.5 kJ/mol)

| tautomer A | tautomer B | ΔH (A to B) (kJ/mol) | ΔG (A to B) (kJ/mol) |
| --- | --- | --- | --- |
| CSNC(=O)C(O)O | CSNC(O)C(=O)O | -2 | 0 |
| CSNC(O)=C(O)O | CSNC(O)C(=O)O | -106 | -102 |
| CSN=C(O)C(O)O | CSNC(O)C(=O)O | -39 | -38 |
| C[Si](C)(C)C(NS)=C(O)O | C[Si](C)(C)C(NS)C(=O)O | -96 | -97 |